**Acidities, calculated (isolated molecules, 298.15 K, ±2 kJ/mol)**

**Cc1cccc(NCC(=O)O)c1**

ion formed	atom	deprotonation enthalpy (kJ/mol)
Cc1cccc(NCC(=O)[O-])c1	O	1394
Cc1cccc([N-]CC(=O)O)c1	N	1440
Cc1cccc(N[CH-]C(=O)O)c1	C	1502

**CC(C)(C)CC(O)CCN**

ion formed	atom	deprotonation enthalpy (kJ/mol)
CC(C)(C)CC([O-])CCN	O	1540

**CC(=O)OCCC(C)S(C)(=O)=O**

ion formed	atom	deprotonation enthalpy (kJ/mol)
[CH2-]C(=O)OCCC(C)S(C)(=O)=O	C	1496
CC(=O)OCC[C-](C)S(C)(=O)=O	C	1527